Bonds broken and formed (computed, gas phase, 298.15 K, bond dissociation enthalpies in kJ/mol, from a machine-learned potential, ±2 kJ/mol)

CC(=O)OCCCCC(C)(C)C + ClCl → CC(C)(C)CCCCCl + CC(=O)OCl; broken C-O in CC(=O)OCCCCC(C)(C)C 374, Cl-Cl in ClCl 242; formed C-Cl in CC(C)(C)CCCCCl 356, O-Cl in CC(=O)OCl 197; ΔH 616 - 553 = 63 kJ/mol